## Calculated heats of reaction (isolated molecules, 298.15 K, ±0.9 kcal/mol)

| reaction | type | ΔH (kcal/mol) | ΔG (kcal/mol) |
| --- | --- | --- | --- |
| C#CCOC(=O)c1cccc(C(=O)O)c1 + methane, C -> C#CCOC=O + Cc1cccc(C(=O)O)c1 | exchange of groups with methane | 9.7 | 6.5 |
| C#CCOC(=O)c1cccc(C(C)(C)C)c1 + chlorine, ClCl -> C#CCOC(=O)c1cccc(C(C)(C)CCl)c1 + hydrogen chloride, Cl | chlorination of a saturated carbon | -28.4 | -27.7 |
| C#CCOC(=O)c1cccc(C(C)=O)c1 + nitric acid, O[N+](=O)[O-] -> C#CCOC(=O)c1ccc([N+](=O)[O-])c(C(C)=O)c1 + water, O | nitration of the aromatic ring with nitric acid | -22.5 | -21.4 |
| C#CCOC(=O)c1cccc(C(C)C)c1 + chlorine, ClCl -> C#CCOC(=O)c1cc(C(C)C)ccc1Cl + hydrogen chloride, Cl | chlorination of the aromatic ring | -24.0 | -23.5 |